Calculated reaction enthalpies from bond strengths (isolated molecules, 298.15 K, bond dissociation enthalpies in kcal/mol, ±0.5 kcal/mol):

CSCC(O)CC(=O)O + [H][H] -> CSCC(C)O + O=CO: ΔH -2.7 kcal/mol
  broken: C-C in CSCC(O)CC(=O)O 94.3, H-H in [H][H] 104.1
  formed: C-H in CSCC(C)O 102.7, C-H in O=CO 98.4